# Computed deprotonation enthalpies (isolated molecules, 298.15 K, from a machine-learned potential, ±1.9 kJ/mol)

## COCOS(C)(=O)=O

{"ion_formed": "[CH2-]S(=O)(=O)OCOC", "atom": "C", "deprotonation_enthalpy_kj_per_mol": 1511.3}

## CS(=O)(=O)OCB(O)O

{"ion_formed": "CS(=O)(=O)OCB([O-])O", "atom": "O", "deprotonation_enthalpy_kj_per_mol": 1425.3}
{"ion_formed": "[CH2-]S(=O)(=O)OCB(O)O", "atom": "C", "deprotonation_enthalpy_kj_per_mol": 1481.6}

## CS(=O)(=O)OCC#N

{"ion_formed": "[CH2-]S(=O)(=O)OCC#N", "atom": "C", "deprotonation_enthalpy_kj_per_mol": 1461.9}
{"ion_formed": "CS(=O)(=O)O[CH-]C#N", "atom": "C", "deprotonation_enthalpy_kj_per_mol": 1494.7}